Electron affinities of radicals, computed (isolated molecules, 298.15 K, ±0.5 kcal/mol)

radical: anion; electron affinity (kcal/mol)
[NH]Cc1csc(CN)n1: [NH-]Cc1csc(CN)n1; 26.3
[NH]Cc1nc(CN)cs1: [NH-]Cc1nc(CN)cs1; 28.7